**Conformers of O=CCO[SiH2]B(O)O (computed, gas phase, atoms numbered as in the SMILES, hydrogens last, from a machine-learned potential, ±0.004 eV)**

conformer,shape,ΔE (eV)
1,O1-C2-C3-O4 173°; C2-C3-O4-Si5 -88°; C3-O4-Si5-B6 -178°; O4-Si5-B6-O7 -179°; Si5-B6-O7-H14 180°,0.000
2,O1-C2-C3-O4 -176°; C2-C3-O4-Si5 -95°; C3-O4-Si5-B6 -61°; O4-Si5-B6-O7 36°; Si5-B6-O7-H14 -180°,0.103
3,O1-C2-C3-O4 -179°; C2-C3-O4-Si5 92°; C3-O4-Si5-B6 180°; O4-Si5-B6-O7 179°; Si5-B6-O7-H14 0°,0.104
4,O1-C2-C3-O4 -175°; C2-C3-O4-Si5 -98°; C3-O4-Si5-B6 -61°; O4-Si5-B6-O7 -76°; Si5-B6-O7-H14 178°,0.264